**Deprotonation enthalpies of C#Cc1cscc1SC, calculated (isolated molecules, 298.15 K, machine-learned potential, ±2 kJ/mol)**

ion formed	atom	deprotonation enthalpy (kJ/mol)
[C-]#Cc1cscc1SC	C	1534.1